# Calculated bonds broken and formed (gas phase, 298.15 K, bond dissociation enthalpies in kcal/mol, ±0.5 kcal/mol)

CC#CC(N)CN + water, O -> CC#CC(O)CN + ammonia, N; broken C-N in CC#CC(N)CN 75.9, O-H in water, O 118.6; formed C-O in CC#CC(O)CN 85.3, N-H in ammonia, N 107.2; ΔH 194.5 - 192.5 = 2.0 kcal/mol

CSCNCCO + chloromethane, CCl -> CNCSC + OCCCl; broken N-C in CSCNCCO 84.9, C-Cl in chloromethane, CCl 83.6; formed N-C in CNCSC 82.2, C-Cl in OCCCl 86.0; ΔH 168.5 - 168.2 = 0.3 kcal/mol

O=CCCCC[N+](=O)[O-] + hydrogen sulfide, S -> O=CS + CCCC[N+](=O)[O-]; broken C-C in O=CCCCC[N+](=O)[O-] 84.1, S-H in hydrogen sulfide, S 90.9; formed C-S in O=CS 73.9, C-H in CCCC[N+](=O)[O-] 101.6; ΔH 175.0 - 175.5 = -0.5 kcal/mol